Electron affinities of radicals, computed (gas phase, 298.15 K, machine-learned potential, ±2 kJ/mol):

radical	anion	electron affinity (kJ/mol)
CC(C)N1CC[C](C=O)C1	CC(C)N1CC[C-](C=O)C1	157.9
[C]#CCCCCC(C)=O	[C-]#CCCCCC(C)=O	308.1
C#CCCC[CH]C(C)=O	C#CCCC[CH-]C(C)=O	179.5
C#CCCCCC([CH2])=O	C#CCCCCC([CH2-])=O	192.1